# Reaction thermochemistry (calculated, gas phase, 298.15 K, machine-learned potential, ±4 kJ/mol)

reaction: type | ΔH (kJ/mol)
- COC1CCCC(c2ccccc2)O1 + nitric acid (O[N+](=O)[O-]) ⇌ COC1CCCC(c2ccc([N+](=O)[O-])cc2)O1 + water (O): nitration of the aromatic ring with nitric acid | -130.8
- COC1CCCC(c2ccccc2)O1 + nitric acid (O[N+](=O)[O-]) ⇌ COC1CCCC(c2cccc([N+](=O)[O-])c2)O1 + water (O): nitration of the aromatic ring with nitric acid | -125.5